## Torsional energies (computed, isolated molecules, the rest relaxed at each angle, atoms numbered as in the SMILES, hydrogens last, machine-learned potential, ±0.4 kJ/mol)

### CC(=O)ON1C=CCC1

C1-C2-O4-N5 angle (degrees): relative energy (kJ/mol)
-150: 6.4
-120: 29.1
-90: 39.4
-60: 28.6
-30: 13.4
0: 7.4
30: 13.4
60: 28.6
90: 39.4
120: 29.1
150: 6.4
180: 0.0

### O=[N+]([O-])c1ccc([C@@H]2CS2)cc1

C6-C7-C8-C9 angle (degrees): relative energy (kJ/mol)
-150: 0.6
-120: 1.1
-90: 4.9
-60: 7.3
-30: 7.5
0: 5.6
30: 0.5
60: 1.3
90: 5.0
120: 7.3
150: 7.5
180: 5.5

### CSC1=C[C@@H](S)C1

C1-S2-C3-C4 angle (degrees): relative energy (kJ/mol)
-150: 7.2
-120: 12.0
-90: 18.8
-60: 19.1
-30: 7.3
0: 0.0
30: 6.7
60: 17.8
90: 19.0
120: 13.7
150: 9.2
180: 8.2